Enthalpies of isomers (computed, gas phase, 298.15 K, ±0.011 eV):

**C14H13NO3**

isomer,ΔH relative to the lowest isomer listed (eV)
C=C[C@H](O/C=C\C#CC)c1ccc([N+](=O)[O-])cc1,0.000
C=C[C@H](O/C=C/C#CC)c1ccc([N+](=O)[O-])cc1,0.000

**C8H12N2O**

isomer,ΔH relative to the lowest isomer listed (eV)
C=CCC/N=C(\CC#N)OC,0.000
C=CCC/N=C(/CC#N)OC,0.190